## Computed conformers (gas phase, atoms numbered as in the SMILES, hydrogens last, ±0.004 eV)

### CC(=O)C/N=C/C=C\Oc1ccccc1

{"conformer": "1", "shape": "C1-C2-C4-N5 -31°; C2-C4-N5-C6 -125°; N5-C6-C7-C8 -178°; C7-C8-O9-C10 -158°; C8-O9-C10-C11 34°", "delta_e_ev": 0.000}
{"conformer": "2", "shape": "C1-C2-C4-N5 -30°; C2-C4-N5-C6 -127°; N5-C6-C7-C8 177°; C7-C8-O9-C10 157°; C8-O9-C10-C11 -32°", "delta_e_ev": 0.001}
{"conformer": "3", "shape": "C1-C2-C4-N5 29°; C2-C4-N5-C6 128°; N5-C6-C7-C8 -177°; C7-C8-O9-C10 -158°; C8-O9-C10-C11 34°", "delta_e_ev": 0.001}

### CC(=O)C/N=C\C=C/Oc1ccccc1

{"conformer": "1", "shape": "C1-C2-C4-N5 19°; C2-C4-N5-C6 174°; N5-C6-C7-C8 180°; C7-C8-O9-C10 -158°; C8-O9-C10-C11 34°", "delta_e_ev": 0.000}
{"conformer": "2", "shape": "C1-C2-C4-N5 -25°; C2-C4-N5-C6 -171°; N5-C6-C7-C8 180°; C7-C8-O9-C10 -160°; C8-O9-C10-C11 35°", "delta_e_ev": 0.000}
{"conformer": "3", "shape": "C1-C2-C4-N5 -63°; C2-C4-N5-C6 -83°; N5-C6-C7-C8 -177°; C7-C8-O9-C10 -158°; C8-O9-C10-C11 -151°", "delta_e_ev": 0.003}
{"conformer": "4", "shape": "C1-C2-C4-N5 61°; C2-C4-N5-C6 80°; N5-C6-C7-C8 -179°; C7-C8-O9-C10 -163°; C8-O9-C10-C11 35°", "delta_e_ev": 0.011}

### CC(=O)C/N=C\C=C\Oc1ccccc1

{"conformer": "1", "shape": "C1-C2-C4-N5 68°; C2-C4-N5-C6 80°; N5-C6-C7-C8 -176°; C7-C8-O9-C10 -2°; C8-O9-C10-C11 -66°", "delta_e_ev": 0.000}
{"conformer": "2", "shape": "C1-C2-C4-N5 64°; C2-C4-N5-C6 79°; N5-C6-C7-C8 -177°; C7-C8-O9-C10 -1°; C8-O9-C10-C11 -71°", "delta_e_ev": 0.000}
{"conformer": "3", "shape": "C1-C2-C4-N5 -20°; C2-C4-N5-C6 -172°; N5-C6-C7-C8 178°; C7-C8-O9-C10 0°; C8-O9-C10-C11 87°", "delta_e_ev": 0.000}
{"conformer": "4", "shape": "C1-C2-C4-N5 -22°; C2-C4-N5-C6 -176°; N5-C6-C7-C8 -179°; C7-C8-O9-C10 164°; C8-O9-C10-C11 146°", "delta_e_ev": 0.014}
{"conformer": "5", "shape": "C1-C2-C4-N5 65°; C2-C4-N5-C6 83°; N5-C6-C7-C8 177°; C7-C8-O9-C10 -163°; C8-O9-C10-C11 -146°", "delta_e_ev": 0.029}

### CC(=O)C/N=C/C=C/c1ccc(C#N)cc1

{"conformer": "1", "shape": "C1-C2-C4-N5 31°; C2-C4-N5-C6 124°; N5-C6-C7-C8 180°; C7-C8-C9-C10 -1°", "delta_e_ev": 0.000}
{"conformer": "2", "shape": "C1-C2-C4-N5 -32°; C2-C4-N5-C6 -127°; N5-C6-C7-C8 180°; C7-C8-C9-C10 -2°", "delta_e_ev": 0.000}
{"conformer": "3", "shape": "C1-C2-C4-N5 -155°; C2-C4-N5-C6 -79°; N5-C6-C7-C8 -180°; C7-C8-C9-C10 -178°", "delta_e_ev": 0.042}

### CC(=O)C/N=C/C=C\c1ccc(C#N)cc1

{"conformer": "1", "shape": "C1-C2-C4-N5 -156°; C2-C4-N5-C6 -71°; N5-C6-C7-C8 -165°; C7-C8-C9-C10 38°", "delta_e_ev": 0.000}
{"conformer": "2", "shape": "C1-C2-C4-N5 -33°; C2-C4-N5-C6 -127°; N5-C6-C7-C8 174°; C7-C8-C9-C10 139°", "delta_e_ev": 0.037}
{"conformer": "3", "shape": "C1-C2-C4-N5 77°; C2-C4-N5-C6 103°; N5-C6-C7-C8 168°; C7-C8-C9-C10 142°", "delta_e_ev": 0.049}

### CC(=O)C/N=C\C=C/c1ccc(C#N)cc1

{"conformer": "1", "shape": "C1-C2-C4-N5 -161°; C2-C4-N5-C6 -74°; N5-C6-C7-C8 151°; C7-C8-C9-C10 -36°", "delta_e_ev": 0.000}
{"conformer": "2", "shape": "C1-C2-C4-N5 67°; C2-C4-N5-C6 88°; N5-C6-C7-C8 166°; C7-C8-C9-C10 143°", "delta_e_ev": 0.016}
{"conformer": "3", "shape": "C1-C2-C4-N5 68°; C2-C4-N5-C6 90°; N5-C6-C7-C8 163°; C7-C8-C9-C10 146°", "delta_e_ev": 0.017}
{"conformer": "4", "shape": "C1-C2-C4-N5 -23°; C2-C4-N5-C6 -159°; N5-C6-C7-C8 166°; C7-C8-C9-C10 146°", "delta_e_ev": 0.022}
{"conformer": "5", "shape": "C1-C2-C4-N5 155°; C2-C4-N5-C6 81°; N5-C6-C7-C8 162°; C7-C8-C9-C10 -36°", "delta_e_ev": 0.029}